Calculated positions (Å), molecules relaxed and distorted. Atoms in the order of the SMILES, hydrogens last

C=CCC#CCNC(C)=O

Relaxed:
atom x y z
C1 -1.200 -2.615 1.949
C2 -0.015 -2.691 2.549
C3 1.252 -2.037 2.067
C4 1.104 -1.257 0.841
C5 0.979 -0.624 -0.178
C6 0.824 0.166 -1.396
N7 0.024 1.348 -1.127
C8 -0.272 2.211 -2.130
C9 -1.102 3.410 -1.748
O10 0.113 2.017 -3.270
H11 -2.061 -3.118 2.363
H12 -1.330 -2.054 1.034
H13 0.087 -3.261 3.464
H14 2.012 -2.806 1.906
H15 1.645 -1.393 2.857
H16 1.799 0.462 -1.782
H17 0.344 -0.424 -2.177
H18 -0.281 1.523 -0.188
H19 -0.550 4.310 -2.008
H20 -2.016 3.398 -2.337
H21 -1.356 3.435 -0.690

0.365 eV higher:
atom x y z
C1 -1.200 -2.615 1.949
C2 -0.015 -2.691 2.549
C3 1.252 -2.037 2.067
C4 1.104 -1.257 0.841
C5 0.979 -0.624 -0.178
C6 0.824 0.166 -1.396
N7 0.024 1.348 -1.127
C8 -0.272 2.211 -2.130
C9 -1.102 3.410 -1.748
O10 0.113 2.017 -3.270
H11 -2.061 -3.118 2.363
H12 -1.330 -2.054 1.034
H13 0.087 -3.261 3.464
H14 2.012 -2.806 1.906
H15 1.645 -1.393 2.857
H16 1.799 0.462 -1.782
H17 0.402 -0.353 -2.083
H18 -0.281 1.523 -0.188
H19 -0.550 4.310 -2.008
H20 -2.016 3.398 -2.337
H21 -1.356 3.435 -0.690

C[Si](C)(C)c1ccc(C(F)(F)F)o1

8.612 eV higher:
atom x y z
C1 -0.542 -0.203 2.969
Si2 -0.368 0.915 0.977
C3 0.724 2.344 1.054
C4 -2.199 1.453 0.743
C5 0.116 -0.627 0.006
C6 0.850 -1.819 -0.099
C7 0.970 -2.398 -1.303
C8 0.878 -1.198 -1.890
C9 0.936 -1.086 -3.587
F10 1.288 -2.196 -4.154
F11 -0.281 -0.773 -4.135
F12 1.681 0.049 -3.884
O13 0.212 -0.133 -1.246
H14 0.517 -0.377 3.205
H15 -1.068 -0.912 2.941
H16 -0.792 0.489 3.631
H17 0.614 2.654 0.131
H18 0.237 2.950 1.872
H19 1.756 1.994 1.466
H20 -2.504 2.017 1.631
H21 -2.109 1.657 -0.356
H22 -3.044 0.389 0.789
H23 0.800 -2.379 1.073
H24 1.189 -3.358 -1.347

Relaxed:
atom x y z
C1 -0.381 -0.064 2.864
Si2 -0.428 0.763 1.195
C3 0.708 2.237 1.134
C4 -2.161 1.264 0.732
C5 0.176 -0.503 -0.043
C6 0.605 -1.795 0.058
C7 0.943 -2.242 -1.256
C8 0.694 -1.185 -2.065
C9 0.835 -1.003 -3.532
F10 1.304 -2.121 -4.087
F11 -0.332 -0.713 -4.116
F12 1.677 -0.010 -3.835
O13 0.232 -0.124 -1.368
H14 0.630 -0.377 3.125
H15 -1.028 -0.942 2.891
H16 -0.726 0.626 3.635
H17 0.715 2.674 0.136
H18 0.382 3.008 1.835
H19 1.731 1.959 1.388
H20 -2.544 2.017 1.423
H21 -2.181 1.688 -0.272
H22 -2.838 0.411 0.750
H23 0.671 -2.363 0.970
H24 1.316 -3.204 -1.562

N#CCCOC(=O)OCc1ccc(F)cc1

1.102 eV higher:
atom x y z
N1 1.308 -5.020 3.549
C2 1.236 -3.883 3.353
C3 1.101 -2.452 3.090
C4 -0.178 -2.176 2.307
O5 -0.369 -0.768 2.157
C6 0.356 -0.207 1.184
O7 1.134 -0.787 0.470
O8 0.072 1.088 1.158
C9 0.721 1.828 0.095
C10 0.017 1.599 -1.311
C11 -1.155 2.503 -1.422
C12 -1.880 2.391 -2.601
C13 -1.456 1.474 -3.546
F14 -2.149 1.360 -4.689
C15 -0.346 0.672 -3.357
C16 0.366 0.794 -2.169
H17 1.963 -2.111 2.519
H18 1.076 -1.917 4.038
H19 -1.048 -2.522 2.855
H20 -0.139 -2.651 1.331
H21 0.719 2.852 0.458
H22 1.744 1.473 -0.006
H23 -1.467 3.214 -0.669
H24 -2.751 2.997 -2.794
H25 -0.054 -0.030 -4.124
H26 1.228 0.168 -1.990

Relaxed:
atom x y z
N1 1.308 -5.020 3.549
C2 1.236 -3.883 3.353
C3 1.101 -2.452 3.090
C4 -0.178 -2.176 2.307
O5 -0.369 -0.768 2.157
C6 0.356 -0.207 1.184
O7 1.134 -0.787 0.470
O8 0.072 1.088 1.158
C9 0.721 1.828 0.095
C10 -0.031 1.708 -1.194
C11 -1.155 2.503 -1.422
C12 -1.880 2.391 -2.601
C13 -1.456 1.474 -3.546
F14 -2.149 1.360 -4.689
C15 -0.346 0.672 -3.357
C16 0.366 0.794 -2.169
H17 1.963 -2.111 2.519
H18 1.076 -1.917 4.038
H19 -1.048 -2.522 2.855
H20 -0.139 -2.651 1.331
H21 0.719 2.852 0.458
H22 1.744 1.473 -0.006
H23 -1.467 3.214 -0.669
H24 -2.751 2.997 -2.794
H25 -0.054 -0.030 -4.124
H26 1.228 0.168 -1.990